## Computed reaction thermochemistry (gas phase, 298.15 K, ±2 kJ/mol)

| reaction | type | reaction enthalpy (kJ/mol) | ΔG (kJ/mol) |
| --- | --- | --- | --- |
| CC(N)CC1CC1 + methane, C -> ethylcyclopropane, CCC1CC1 + ethylamine, CCN | exchange of groups with methane | 26.9 | 16.5 |
| CC(N)CC1CC1 + hydrogen, [H][H] -> CC(C)CC(C)N | opening of the three-membered ring with hydrogen | -154.1 | -121.3 |
| CC(N)CC1CC1 + hydrogen, [H][H] -> CCCCC(C)N | opening of the three-membered ring with hydrogen | -147.2 | -117.0 |
| CC(N)CC1CC1 + chlorine, ClCl -> NC(CCl)CC1CC1 + hydrogen chloride, Cl | chlorination of a saturated carbon | -123.0 | -120.8 |